Conformers (calculated, gas phase, atoms numbered as in the SMILES, hydrogens last, from a machine-learned potential, ±0.1 kcal/mol)

**CC(C)[N@@]1C[C@H]1F**

conformer,shape,ΔE (kcal/mol)
1,C1-C2-N4-C5 -154°,0.00
2,C1-C2-N4-C5 -18°,3.73

17
CC(C)[N@@]1C[C@H]1F conformer 1, 0.00 kcal/mol
C -0.217 -1.436 -1.104
C 0.168 -0.551 0.067
C -0.253 -1.151 1.395
N -0.509 0.739 -0.084
C 0.127 1.901 0.560
C 0.107 1.733 -0.902
F 1.305 1.437 -1.496
H 0.076 -0.980 -2.048
H 0.274 -2.405 -1.025
H -1.296 -1.591 -1.113
H 1.255 -0.411 0.066
H 0.237 -2.112 1.550
H -1.332 -1.301 1.411
H 0.014 -0.494 2.222
H 1.095 1.736 1.019
H -0.532 2.592 1.064
H -0.519 2.294 -1.579

17
CC(C)[N@@]1C[C@H]1F conformer 2, 3.73 kcal/mol
C -0.388 0.574 1.429
C -0.782 -0.278 0.228
C -0.447 -1.744 0.447
N -0.225 0.119 -1.073
C 0.349 1.444 -1.332
C 1.167 0.217 -1.322
F 2.050 0.090 -0.276
H 0.680 0.523 1.628
H -0.919 0.206 2.307
H -0.671 1.617 1.291
H -1.863 -0.187 0.100
H -0.746 -2.335 -0.417
H -0.968 -2.125 1.325
H 0.624 -1.870 0.602
H 0.529 2.100 -0.490
H 0.042 1.922 -2.251
H 1.568 -0.273 -2.197

**COCC(C)(O)O**

conformer,shape,ΔE (kcal/mol)
1,C1-O2-C3-C4 180°; O2-C3-C4-C5 180°; C3-C4-O6-H16 -46°; C3-C4-O7-H17 46°; hydrogen bond O6-H···O2 2.25 Å; hydrogen bond O7-H···O2 2.26 Å,0.00
2,C1-O2-C3-C4 -95°; O2-C3-C4-C5 -166°; C3-C4-O6-H16 -169°; C3-C4-O7-H17 40°; hydrogen bond O7-H···O2 2.15 Å,0.28
3,C1-O2-C3-C4 177°; O2-C3-C4-C5 -166°; C3-C4-O6-H16 43°; C3-C4-O7-H17 -168°; hydrogen bond O6-H···O2 2.12 Å,0.69
4,C1-O2-C3-C4 -177°; O2-C3-C4-C5 -67°; C3-C4-O6-H16 -44°; C3-C4-O7-H17 -176°; hydrogen bond O6-H···O2 2.19 Å,2.16
5,C1-O2-C3-C4 -178°; O2-C3-C4-C5 -54°; C3-C4-O6-H16 -171°; C3-C4-O7-H17 -68°,2.50

17
COCC(C)(O)O conformer 1, 0.00 kcal/mol
C -2.044 -0.895 -1.311
O -0.744 -0.917 -0.763
C -0.439 0.272 -0.059
C 0.976 0.103 0.472
C 1.446 1.306 1.247
O 1.857 -0.069 -0.613
O 1.011 -1.001 1.345
H -2.796 -0.789 -0.524
H -2.154 -0.069 -2.018
H -2.194 -1.836 -1.830
H -1.137 0.414 0.772
H -0.488 1.136 -0.729
H 0.800 1.477 2.105
H 2.457 1.116 1.597
H 1.452 2.185 0.607
H 1.454 -0.709 -1.207
H 0.544 -1.721 0.910

17
COCC(C)(O)O conformer 2, 0.28 kcal/mol
C -0.497 2.246 0.795
O -0.054 1.640 -0.410
C -0.576 0.345 -0.622
C 0.396 -0.721 -0.129
C 0.037 -2.098 -0.639
O 0.348 -0.676 1.287
O 1.687 -0.425 -0.580
H -1.585 2.346 0.792
H -0.190 1.671 1.667
H -0.050 3.235 0.827
H -0.700 0.223 -1.697
H -1.543 0.221 -0.129
H 0.074 -2.125 -1.725
H 0.752 -2.823 -0.251
H -0.959 -2.374 -0.299
H 1.076 -1.217 1.603
H 1.782 0.532 -0.490

17
COCC(C)(O)O conformer 3, 0.69 kcal/mol
C -2.285 -0.408 -1.314
O -1.303 0.348 -0.644
C -0.290 -0.469 -0.109
C 0.751 0.434 0.532
C 2.036 -0.309 0.824
O 1.070 1.494 -0.328
O 0.162 0.919 1.721
H -3.026 0.286 -1.697
H -2.769 -1.111 -0.631
H -1.849 -0.969 -2.146
H -0.696 -1.148 0.647
H 0.182 -1.056 -0.905
H 2.740 0.370 1.302
H 2.482 -0.677 -0.097
H 1.840 -1.142 1.496
H 0.231 1.807 -0.687
H 0.725 1.632 2.034

17
COCC(C)(O)O conformer 4, 2.16 kcal/mol
C 0.718 1.042 2.217
O 0.488 0.112 1.181
C -0.343 0.644 0.173
C -0.584 -0.465 -0.837
C 0.676 -0.843 -1.595
O -1.110 -1.597 -0.175
O -1.570 0.026 -1.696
H 1.240 1.925 1.840
H -0.223 1.358 2.675
H 1.336 0.551 2.963
H 0.129 1.503 -0.312
H -1.309 0.949 0.586
H 1.447 -1.172 -0.901
H 1.046 0.010 -2.161
H 0.452 -1.660 -2.279
H -0.599 -1.706 0.633
H -1.793 -0.677 -2.312

**COc1n[nH]nc1/C=N/O**

conformer,shape,ΔE (kcal/mol)
1,C1-O2-C3-N4 -1°; N6-C7-C8-N9 180°; C8-N9-O10-H16 180°,0.00
2,C1-O2-C3-N4 0°; N6-C7-C8-N9 2°; C8-N9-O10-H16 180°,1.34
3,C1-O2-C3-N4 106°; N6-C7-C8-N9 -175°; C8-N9-O10-H16 179°,2.93

16
COc1n[nH]nc1/C=N/O conformer 1, 0.00 kcal/mol
C 2.542 -0.675 -0.374
O 1.138 -0.513 -0.572
C 0.508 0.102 0.425
N 1.100 0.529 1.531
N 0.088 1.063 2.217
N -1.097 1.017 1.651
C -0.874 0.402 0.486
C -1.963 0.167 -0.436
N -1.753 -0.417 -1.553
O -2.951 -0.526 -2.265
H 2.904 -1.182 -1.260
H 2.735 -1.273 0.515
H 3.025 0.294 -0.263
H 0.228 1.480 3.117
H -2.955 0.503 -0.149
H -2.674 -0.970 -3.069

16
COc1n[nH]nc1/C=N/O conformer 2, 1.34 kcal/mol
C -1.385 2.508 0.198
O -0.498 1.440 0.529
C -0.513 0.419 -0.330
N -1.274 0.354 -1.413
N -0.928 -0.827 -1.928
N -0.021 -1.521 -1.278
C 0.276 -0.746 -0.231
C 1.235 -1.060 0.811
N 1.920 -2.138 0.774
O 2.763 -2.203 1.888
H -1.242 3.258 0.967
H -2.415 2.158 0.193
H -1.141 2.914 -0.782
H -1.344 -1.168 -2.774
H 1.352 -0.349 1.623
H 3.216 -3.039 1.754

16
COc1n[nH]nc1/C=N/O conformer 3, 2.93 kcal/mol
C 0.048 -1.952 -1.038
O 0.500 -1.635 0.282
C -0.245 -0.707 0.897
N -1.080 -1.033 1.876
N -1.562 0.141 2.259
N -1.122 1.205 1.618
C -0.267 0.697 0.724
C 0.450 1.586 -0.167
N 1.196 1.113 -1.091
O 1.789 2.155 -1.808
H -0.956 -2.374 -0.996
H 0.743 -2.690 -1.423
H 0.065 -1.066 -1.669
H -2.223 0.216 3.009
H 0.336 2.656 -0.024
H 2.330 1.688 -2.448

**COc1n[nH]nc1/C=N\O**

conformer,shape,ΔE (kcal/mol)
1,C1-O2-C3-N4 0°; N6-C7-C8-N9 0°; C8-N9-O10-H16 0°; hydrogen bond O10-H···N6 1.86 Å,0.00
2,C1-O2-C3-N4 0°; N6-C7-C8-N9 0°; C8-N9-O10-H16 180°,0.76
3,C1-O2-C3-N4 -1°; N6-C7-C8-N9 148°; C8-N9-O10-H16 180°,1.27

16
COc1n[nH]nc1/C=N\O conformer 1, 0.00 kcal/mol
C -2.587 1.213 0.168
O -1.168 1.205 0.337
C -0.568 0.078 -0.036
N -1.188 -0.984 -0.527
N -0.185 -1.835 -0.744
N 1.021 -1.406 -0.435
C 0.822 -0.167 0.030
C 1.865 0.723 0.503
N 3.131 0.511 0.577
O 3.596 -0.711 0.161
H -3.043 0.425 0.764
H -2.844 1.068 -0.879
H -2.915 2.188 0.510
H -0.342 -2.748 -1.127
H 1.554 1.700 0.843
H 2.852 -1.259 -0.145

16
COc1n[nH]nc1/C=N\O conformer 2, 0.76 kcal/mol
C -2.417 -0.787 1.410
O -1.571 0.098 0.676
C -0.385 -0.411 0.340
N 0.026 -1.632 0.642
N 1.246 -1.656 0.096
N 1.651 -0.571 -0.523
C 0.617 0.271 -0.389
C 0.498 1.631 -0.878
N 1.324 2.353 -1.539
O 2.512 1.684 -1.811
H -1.944 -1.072 2.348
H -2.626 -1.682 0.828
H -3.328 -0.231 1.597
H 1.827 -2.471 0.156
H -0.435 2.131 -0.653
H 3.007 2.345 -2.300

16
COc1n[nH]nc1/C=N\O conformer 3, 1.27 kcal/mol
C 0.208 2.166 1.244
O -0.049 1.274 0.161
C 0.302 0.012 0.388
N 0.862 -0.398 1.520
N 1.100 -1.686 1.281
N 0.752 -2.140 0.101
C 0.214 -1.079 -0.511
C -0.252 -1.236 -1.884
N -1.226 -0.653 -2.473
O -1.899 0.222 -1.625
H 1.269 2.183 1.483
H -0.352 1.864 2.127
H -0.121 3.141 0.901
H 1.515 -2.279 1.975
H 0.262 -1.966 -2.494
H -2.585 0.573 -2.196

**COC(=O)c1cc2cccc(C#N)c2[nH]1**

conformer,shape,ΔE (kcal/mol)
1,C1-O2-C3-O4 0°; O2-C3-C5-C6 0°,0.00
2,C1-O2-C3-O4 0°; O2-C3-C5-C6 -180°,0.77

**CS[C@@]12CCCC[C@]1(CN)CC2**

conformer,shape,ΔE (kcal/mol)
1,C1-S2-C3-C4 72°; C7-C8-C9-N10 -60°; C8-C9-N10-H26 62°,0.00
2,C1-S2-C3-C4 70°; C7-C8-C9-N10 -173°; C8-C9-N10-H26 57°,0.12
3,C1-S2-C3-C4 -50°; C7-C8-C9-N10 58°; C8-C9-N10-H26 64°,0.14
4,C1-S2-C3-C4 -55°; C7-C8-C9-N10 -59°; C8-C9-N10-H26 61°,0.78
5,C1-S2-C3-C4 60°; C7-C8-C9-N10 -64°; C8-C9-N10-H26 -162°,1.03